Proton affinities, computed (isolated molecules, 298.15 K, machine-learned potential, ±0.018 eV):

N#Cc1cccnn1

{"ion_formed": "N#Cc1ccc[nH+]n1", "atom": "N", "proton_affinity_ev": 8.913}
{"ion_formed": "N#Cc1cccn[nH+]1", "atom": "N", "proton_affinity_ev": 8.859}
{"ion_formed": "[NH+]#Cc1cccnn1", "atom": "N", "proton_affinity_ev": 8.005}

C=NC(=O)C[SiH3]

{"ion_formed": "C=[NH+]C(=O)C[SiH3]", "atom": "N", "proton_affinity_ev": 9.053}
{"ion_formed": "C=NC(=[OH+])C[SiH3]", "atom": "O", "proton_affinity_ev": 8.806}

OCOC(F)(F)F

{"ion_formed": "[OH2+]COC(F)(F)F", "atom": "O", "proton_affinity_ev": 7.405}

O=CB(O)O

{"ion_formed": "OB(O)C=[OH+]", "atom": "O", "proton_affinity_ev": 8.064}
{"ion_formed": "O=CB(O)[OH2+]", "atom": "O", "proton_affinity_ev": 7.489}

CN(C)CC(C)(C)S

{"ion_formed": "C[NH+](C)CC(C)(C)S", "atom": "N", "proton_affinity_ev": 10.002}

O=C=C(O)CF

{"ion_formed": "O=C=C([OH2+])CF", "atom": "O", "proton_affinity_ev": 7.298}
{"ion_formed": "OC(=C=[OH+])CF", "atom": "O", "proton_affinity_ev": 6.872}

C=C(N)C1CC1

{"ion_formed": "C=C([NH3+])C1CC1", "atom": "N", "proton_affinity_ev": 9.224}